**Enthalpies of homolysis of CS(=O)C(NS)C(=O)O, calculated (isolated molecules, 298.15 K, some bonds left out, from a machine-learned potential, ±2 kJ/mol)**

| bond | radicals formed | enthalpy of homolysis (kJ/mol) |
| --- | --- | --- |
| C-O | CS(=O)C([C]=O)NS + hydroxyl radical, [OH] | 468.9 |
| C-H | [CH2]S(=O)C(NS)C(=O)O + hydrogen atom, [H] | 427.0 |
| N-H | CS(=O)C([N]S)C(=O)O + hydrogen atom, [H] | 364.9 |
| C-H | CS(=O)[C](NS)C(=O)O + hydrogen atom, [H] | 360.9 |
| C-C | CS(=O)[CH]NS + O=[C]O | 353.9 |
| S-H | CS(=O)C(N[S])C(=O)O + hydrogen atom, [H] | 300.0 |
| C-N | CS(=O)[CH]C(=O)O + [NH]S | 280.7 |
| N-S | CS(=O)C([NH])C(=O)O + sulfanyl radical, [SH] | 268.6 |
| C-S | methyl radical, [CH3] + O=[S]C(NS)C(=O)O | 242.7 |
| C-S | C[S]=O + O=C(O)[CH]NS | 158.8 |